# Conformers (calculated, gas phase, atoms numbered as in the SMILES, hydrogens last, machine-learned potential, ±0.004 eV)

## C=C/C=C/C=C\C=C/N(C)C

conformer: shape | ΔE (eV)
1: C1-C2-C3-C4 -180°; C3-C4-C5-C6 -179°; C5-C6-C7-C8 -177°; C7-C8-N9-C10 175° | 0.000
2: C1-C2-C3-C4 179°; C3-C4-C5-C6 178°; C5-C6-C7-C8 -48°; C7-C8-N9-C10 -13° | 0.051
3: C1-C2-C3-C4 -28°; C3-C4-C5-C6 178°; C5-C6-C7-C8 175°; C7-C8-N9-C10 3° | 0.099
4: C1-C2-C3-C4 -179°; C3-C4-C5-C6 30°; C5-C6-C7-C8 -173°; C7-C8-N9-C10 168° | 0.130
5: C1-C2-C3-C4 -28°; C3-C4-C5-C6 179°; C5-C6-C7-C8 176°; C7-C8-N9-C10 -175° | 0.136

## C=C/C=C/C=C\C=C\N(C)C

1: C1-C2-C3-C4 180°; C3-C4-C5-C6 180°; C5-C6-C7-C8 -179°; C7-C8-N9-C10 151° | 0.000
2: C1-C2-C3-C4 180°; C3-C4-C5-C6 173°; C5-C6-C7-C8 -37°; C7-C8-N9-C10 147° | 0.134
3: C1-C2-C3-C4 -28°; C3-C4-C5-C6 179°; C5-C6-C7-C8 179°; C7-C8-N9-C10 -8° | 0.136
4: C1-C2-C3-C4 179°; C3-C4-C5-C6 -35°; C5-C6-C7-C8 177°; C7-C8-N9-C10 -9° | 0.143

## O=CCOC(=O)[C@H](O)[N+](=O)[O-]

1: O1-C2-C3-O4 1°; C2-C3-O4-C5 -75°; C3-O4-C5-O6 -5°; O4-C5-C7-O8 -175°; C5-C7-O8-H16 -23°; hydrogen bond O8-H···O6 2.15 Å | 0.000
2: O1-C2-C3-O4 -178°; C2-C3-O4-C5 70°; C3-O4-C5-O6 3°; O4-C5-C7-O8 -176°; C5-C7-O8-H16 -24°; hydrogen bond O8-H···O6 2.16 Å | 0.043
3: O1-C2-C3-O4 -178°; C2-C3-O4-C5 70°; C3-O4-C5-O6 2°; O4-C5-C7-O8 -171°; C5-C7-O8-H16 -27°; hydrogen bond O8-H···O6 2.17 Å | 0.043
4: O1-C2-C3-O4 4°; C2-C3-O4-C5 -69°; C3-O4-C5-O6 -17°; O4-C5-C7-O8 -62°; C5-C7-O8-H16 -44° | 0.098

## CCc1c(Sc2cccc3ccncc23)cc(C)c2c1NCN2

1: C1-C2-C3-C4 -90°; C3-C4-S5-C6 -80°; C4-S5-C6-C7 -5° | 0.000
2: C1-C2-C3-C4 -90°; C3-C4-S5-C6 -79°; C4-S5-C6-C7 -10° | 0.001
3: C1-C2-C3-C4 93°; C3-C4-S5-C6 78°; C4-S5-C6-C7 7° | 0.011
4: C1-C2-C3-C4 -95°; C3-C4-S5-C6 -78°; C4-S5-C6-C7 -8° | 0.026

## C=C(C)CC(=O)/C=C\c1ccc(N)cc1

1: C1-C2-C4-C5 -111°; C2-C4-C5-O6 -22°; C4-C5-C7-C8 -59°; C7-C8-C9-C10 152°; C11-C12-N13-H27 157° | 0.000
2: C1-C2-C4-C5 -110°; C2-C4-C5-O6 -19°; C4-C5-C7-C8 -59°; C7-C8-C9-C10 -32°; C11-C12-N13-H27 26° | 0.003
3: C1-C2-C4-C5 115°; C2-C4-C5-O6 -15°; C4-C5-C7-C8 -59°; C7-C8-C9-C10 147°; C11-C12-N13-H27 158° | 0.005
4: C1-C2-C4-C5 -124°; C2-C4-C5-O6 -124°; C4-C5-C7-C8 40°; C7-C8-C9-C10 42°; C11-C12-N13-H27 156° | 0.015
5: C1-C2-C4-C5 15°; C2-C4-C5-O6 -58°; C4-C5-C7-C8 -37°; C7-C8-C9-C10 144°; C11-C12-N13-H27 26° | 0.024

## FC(F)C/C=C\S

1: F1-C2-C4-C5 180°; C2-C4-C5-C6 103°; C5-C6-S7-H13 169° | 0.000
2: F1-C2-C4-C5 68°; C2-C4-C5-C6 -94°; C5-C6-S7-H13 21° | 0.030
3: F1-C2-C4-C5 -61°; C2-C4-C5-C6 127°; C5-C6-S7-H13 -177° | 0.040
4: F1-C2-C4-C5 180°; C2-C4-C5-C6 -104°; C5-C6-S7-H13 2° | 0.042
5: F1-C2-C4-C5 -179°; C2-C4-C5-C6 -122°; C5-C6-S7-H13 -4° | 0.046